Electron affinities of radicals (computed, gas phase, 298.15 K, from a machine-learned potential, ±0.4 kcal/mol)

radical	anion	electron affinity (kcal/mol)
C[O] (methoxy radical)	C[O-] (methoxide)	36.2
[NH]CC=CC=C=O	[NH-]CC=CC=C=O	23.4